## Enthalpies of homolysis, calculated (gas phase, 298.15 K, ±0.6 kcal/mol)

### OB(O)CC(O)C(O)C1CC1

| bond | radicals formed | enthalpy of homolysis (kcal/mol) |
| --- | --- | --- |
| B-O | hydroxyl radical ([OH]) + O[B]CC(O)C(O)C1CC1 | 150.4 |
| C-B | O[B]O + [CH2]C(O)C(O)C1CC1 | 107.2 |
| C-C | [CH2]B(O)O + O[CH]C(O)C1CC1 | 85.4 |
| C-O | OB(O)C[CH]C(O)C1CC1 + hydroxyl radical ([OH]) | 97.4 |
| C-C | O[CH]CB(O)O + O[CH]C1CC1 | 84.7 |
| C-O | OB(O)CC(O)[CH]C1CC1 + hydroxyl radical ([OH]) | 95.1 |
| C-C | O[CH]C(O)CB(O)O + [CH]1CC1 | 96.9 |
| O-H | [O]B(O)CC(O)C(O)C1CC1 + hydrogen atom ([H]) | 115.0 |
| C-H | OB(O)[CH]C(O)C(O)C1CC1 + hydrogen atom ([H]) | 97.0 |
| C-H | OB(O)C[C](O)C(O)C1CC1 + hydrogen atom ([H]) | 93.6 |
| O-H | [O]C(CB(O)O)C(O)C1CC1 + hydrogen atom ([H]) | 109.2 |
| C-H | OB(O)CC(O)[C](O)C1CC1 + hydrogen atom ([H]) | 93.1 |
| O-H | [O]C(C(O)CB(O)O)C1CC1 + hydrogen atom ([H]) | 106.3 |
| C-H | OB(O)CC(O)C(O)[C]1CC1 + hydrogen atom ([H]) | 107.6 |
| C-H | OB(O)CC(O)C(O)C1[CH]C1 + hydrogen atom ([H]) | 109.3 |

### OB(O)CC(O)C(O)c1ccc(C(F)(F)F)cc1

| bond | radicals formed | enthalpy of homolysis (kcal/mol) |
| --- | --- | --- |
| B-O | hydroxyl radical ([OH]) + O[B]CC(O)C(O)c1ccc(C(F)(F)F)cc1 | 150.8 |
| C-B | O[B]O + [CH2]C(O)C(O)c1ccc(C(F)(F)F)cc1 | 107.8 |
| C-C | [CH2]B(O)O + O[CH]C(O)c1ccc(C(F)(F)F)cc1 | 87.5 |
| C-O | OB(O)C[CH]C(O)c1ccc(C(F)(F)F)cc1 + hydroxyl radical ([OH]) | 97.8 |
| C-C | O[CH]CB(O)O + O[CH]c1ccc(C(F)(F)F)cc1 | 74.3 |
| C-O | OB(O)CC(O)[CH]c1ccc(C(F)(F)F)cc1 + hydroxyl radical ([OH]) | 87.2 |
| C-C | O[CH]C(O)CB(O)O + FC(F)(F)c1cc[c]cc1 | 101.5 |
| C-C | OB(O)CC(O)C(O)c1cc[c]cc1 + F[C](F)F | 111.5 |
| C-F | OB(O)CC(O)C(O)c1ccc([C](F)F)cc1 + fluorine atom ([F]) | 118.9 |
| O-H | [O]B(O)CC(O)C(O)c1ccc(C(F)(F)F)cc1 + hydrogen atom ([H]) | 115.5 |
| C-H | OB(O)[CH]C(O)C(O)c1ccc(C(F)(F)F)cc1 + hydrogen atom ([H]) | 96.1 |
| C-H | OB(O)C[C](O)C(O)c1ccc(C(F)(F)F)cc1 + hydrogen atom ([H]) | 94.7 |
| O-H | [O]C(CB(O)O)C(O)c1ccc(C(F)(F)F)cc1 + hydrogen atom ([H]) | 108.5 |
| C-H | OB(O)CC(O)[C](O)c1ccc(C(F)(F)F)cc1 + hydrogen atom ([H]) | 84.9 |
| O-H | [O]C(c1ccc(C(F)(F)F)cc1)C(O)CB(O)O + hydrogen atom ([H]) | 107.2 |
| C-H | OB(O)CC(O)C(O)c1[c]cc(C(F)(F)F)cc1 + hydrogen atom ([H]) | 114.4 |
| C-H | OB(O)CC(O)C(O)c1c[c]c(C(F)(F)F)cc1 + hydrogen atom ([H]) | 115.1 |

### OC(CC(F)F)C(O)C(F)F

| bond | radicals formed | enthalpy of homolysis (kcal/mol) |
| --- | --- | --- |
| C-O | hydroxyl radical ([OH]) + OC([CH]CC(F)F)C(F)F | 97.0 |
| C-C | O[CH]C(O)C(F)F + [CH2]C(F)F | 88.8 |
| C-C | [CH2]C(O)C(O)C(F)F + F[CH]F | 96.3 |
| C-F | OC(C[CH]F)C(O)C(F)F + fluorine atom ([F]) | 121.7 |
| C-C | O[CH]CC(F)F + O[CH]C(F)F | 84.8 |
| C-O | OC([CH]C(F)F)CC(F)F + hydroxyl radical ([OH]) | 97.8 |
| C-C | O[CH]C(O)CC(F)F + F[CH]F | 90.5 |
| C-F | OC([CH]F)C(O)CC(F)F + fluorine atom ([F]) | 121.0 |
| O-H | [O]C(CC(F)F)C(O)C(F)F + hydrogen atom ([H]) | 108.0 |
| C-H | O[C](CC(F)F)C(O)C(F)F + hydrogen atom ([H]) | 94.2 |
| C-H | OC([CH]C(F)F)C(O)C(F)F + hydrogen atom ([H]) | 103.5 |
| C-H | OC(C[C](F)F)C(O)C(F)F + hydrogen atom ([H]) | 102.5 |
| C-H | O[C](C(F)F)C(O)CC(F)F + hydrogen atom ([H]) | 94.7 |
| O-H | [O]C(C(F)F)C(O)CC(F)F + hydrogen atom ([H]) | 109.9 |
| C-H | OC(CC(F)F)C(O)[C](F)F + hydrogen atom ([H]) | 102.6 |

### OC(CC(F)F)C(O)c1ccc(Cl)cc1

| bond | radicals formed | enthalpy of homolysis (kcal/mol) |
| --- | --- | --- |
| C-O | hydroxyl radical ([OH]) + OC([CH]CC(F)F)c1ccc(Cl)cc1 | 99.0 |
| C-C | O[CH]C(O)c1ccc(Cl)cc1 + [CH2]C(F)F | 91.3 |
| C-C | [CH2]C(O)C(O)c1ccc(Cl)cc1 + F[CH]F | 97.1 |
| C-F | OC(C[CH]F)C(O)c1ccc(Cl)cc1 + fluorine atom ([F]) | 121.6 |
| C-C | O[CH]CC(F)F + O[CH]c1ccc(Cl)cc1 | 73.4 |
| C-O | OC([CH]c1ccc(Cl)cc1)CC(F)F + hydroxyl radical ([OH]) | 86.9 |
| C-C | O[CH]C(O)CC(F)F + Clc1cc[c]cc1 | 100.8 |
| C-Cl | OC(CC(F)F)C(O)c1cc[c]cc1 + chlorine atom ([Cl]) | 96.9 |
| O-H | [O]C(CC(F)F)C(O)c1ccc(Cl)cc1 + hydrogen atom ([H]) | 108.7 |
| C-H | O[C](CC(F)F)C(O)c1ccc(Cl)cc1 + hydrogen atom ([H]) | 93.9 |
| C-H | OC([CH]C(F)F)C(O)c1ccc(Cl)cc1 + hydrogen atom ([H]) | 103.0 |
| C-H | OC(C[C](F)F)C(O)c1ccc(Cl)cc1 + hydrogen atom ([H]) | 102.9 |
| C-H | O[C](c1ccc(Cl)cc1)C(O)CC(F)F + hydrogen atom ([H]) | 84.3 |
| O-H | [O]C(c1ccc(Cl)cc1)C(O)CC(F)F + hydrogen atom ([H]) | 107.3 |
| C-H | OC(CC(F)F)C(O)c1[c]cc(Cl)cc1 + hydrogen atom ([H]) | 113.0 |
| C-H | OC(CC(F)F)C(O)c1c[c]c(Cl)cc1 + hydrogen atom ([H]) | 114.7 |